**Calculated bonds broken and formed (gas phase, 298.15 K, bond dissociation enthalpies in kJ/mol, machine-learned potential, ±2 kJ/mol)**

CC(=O)Nc1csc(C(=O)O)n1 + ClCl (chlorine) → Cl (hydrogen chloride) + CC(=O)Nc1nc(C(=O)O)sc1Cl; broken H-C in CC(=O)Nc1csc(C(=O)O)n1 500.7, Cl-Cl in ClCl (chlorine) 242.0; formed H-Cl in Cl (hydrogen chloride) 431.1, C-Cl in CC(=O)Nc1nc(C(=O)O)sc1Cl 391.4; ΔH 742.7 - 822.5 = -79.8 kJ/mol